## Calculated enthalpies of isomers (isolated molecules, 298.15 K)

### C9H19NSi (±0.9 kJ/mol)

| isomer | ΔH relative to the lowest isomer listed (kJ/mol) |
| --- | --- |
| C=C[C@H]([SiH3])N/C=C\C(C)(C)C | 7.8 |
| C=C[C@H]([SiH3])N/C=C/C(C)(C)C | 0.0 |

### C17H28N4O2 (±4 kJ/mol)

| isomer | ΔH relative to the lowest isomer listed (kJ/mol) |
| --- | --- |
| C=CCC(=O)C(C)(C)c1cc(OCC)c(C(C)(C)CNN)nn1 | 218.8 |
| CCOC(C)(C)c1ccnc([C@H](NC)[C@H]2CCC[C@@H]2/C=N\O)n1 | 131.8 |
| COc1ccccc1C(=O)N[C@H]1CCN(C(C)C)[C@@H](N(C)C)N1 | 16.1 |
| Cc1cc(CN[C@H]2CCCC[C@@H]3COCO[C@@H]32)nc(N(C)C)n1 | 0.0 |

### C7H11NO3 (±0.9 kJ/mol)

| isomer | ΔH relative to the lowest isomer listed (kJ/mol) |
| --- | --- |
| COCC(=O)O/N=C/C1CC1 | 1.9 |
| COCC(=O)O/N=C\C1CC1 | 0.0 |

### C5H10N2O3S (±2 kJ/mol)

| isomer | ΔH relative to the lowest isomer listed (kJ/mol) |
| --- | --- |
| CS[C@H]1CN([N+](=O)[O-])CCO1 | 457.6 |
| CSN1CCO[C@H]([N+](=O)[O-])C1 | 446.6 |
| C[S@](=O)[C@@H](N)C(=O)NCC=O | 145.2 |
| COC(=O)[C@H](N)C(=O)NCS | 51.9 |
| COC(=O)CNC(=O)[C@H](N)S | 48.2 |
| CC(=O)N[C@H](N)C(=O)OCS | 38.6 |
| CS[C@H](N)C(=O)OCC(N)=O | 30.3 |
| CC(=O)O[C@H](N)C(=O)NCS | 24.1 |
| CC(=O)OCNC(=O)[C@H](N)S | 23.8 |
| CS[C@H](N)C(=O)NCC(=O)O | 17.2 |
| N[C@H](CC(=O)O)C(=O)NCS | 1.3 |
| CSCNC(=O)[C@H](N)C(=O)O | 0.0 |

### C13H13F (±1 kJ/mol)

| isomer | ΔH relative to the lowest isomer listed (kJ/mol) |
| --- | --- |
| C=C/C=C\[C@H]1C[C@H]1c1ccc(F)cc1 | 5.6 |
| C=C/C=C\[C@H]1C[C@@H]1c1ccc(F)cc1 | 4.3 |
| C=C/C=C/[C@H]1C[C@@H]1c1ccc(F)cc1 | 1.5 |
| C=C/C=C/[C@H]1C[C@H]1c1ccc(F)cc1 | 0.0 |

### C6H9NO2 (±0.8 kJ/mol)

| isomer | ΔH relative to the lowest isomer listed (kJ/mol) |
| --- | --- |
| N#CC[C@H](CO)[C@@H]1CO1 | 0.7 |
| N#CC[C@H](CO)[C@H]1CO1 | 0.0 |

### C14H15N5O3 (±4 kJ/mol)

| isomer | ΔH relative to the lowest isomer listed (kJ/mol) |
| --- | --- |
| C[C@H](c1cccc2onnc12)[C@H](CCO)Oc1cncnn1 | 140.6 |
| CC(=O)[C@]1(COc2nc[nH]c2C=O)Cc2nnccc2[C@H]1N | 0.0 |

### C11H20O2S (±1 kJ/mol)

| isomer | ΔH relative to the lowest isomer listed (kJ/mol) |
| --- | --- |
| CS(=O)(=O)[C@H]1CCC[C@@H]2CCCC[C@@H]21 | 8.4 |
| CS(=O)(=O)[C@H]1CCC[C@@H]2CCCC[C@H]21 | 6.1 |
| CS(=O)(=O)[C@H]1CCC[C@H]2CCCC[C@H]21 | 5.1 |
| CS(=O)(=O)[C@H]1CCC[C@H]2CCCC[C@@H]21 | 0.0 |